# Vibrations (calculated, gas phase, harmonic)

## CN(C)[C@H]1CC[C@@H]1CCl, C7H14ClN

Harmonic vibrations (cm^-1): 62, 73, 114, 160, 188, 249, 270, 287, 306, 367, 394, 499, 514, 606, 747, 799, 817, 881, 929, 951, 968, 1034, 1067, 1080, 1091, 1122, 1126, 1147, 1178, 1211, 1225, 1245, 1256, 1265, 1269, 1299, 1311, 1321, 1370, 1401, 1440, 1469, 1484, 1492, 1496, 1501, 1506, 1509, 1518, 2896, 2933, 2941, 3064, 3071, 3076, 3081, 3082, 3084, 3127, 3129, 3131, 3142, 3146
Zero-point energy: 5.550 eV
Entropy at 298.15 K (vibrations below 60 cm^-1 counted as 60): 416.3 J/(mol K)
Rotational constants (GHz): 2.574, 0.726, 0.594

## CC(=O)N[C@H](Cl)CCOC(F)(F)F, C6H9ClF3NO2

Harmonic vibrations (cm^-1): 27, 42, 52, 55, 73, 80, 111, 151, 196, 265, 323, 344, 383, 438, 446, 475, 540, 567, 593, 602, 632, 649, 670, 712, 824, 888, 917, 988, 1012, 1034, 1062, 1072, 1109, 1185, 1196, 1235, 1264, 1276, 1299, 1307, 1347, 1370, 1404, 1409, 1434, 1470, 1478, 1495, 1518, 1546, 1776, 3054, 3062, 3095, 3116, 3128, 3151, 3160, 3173, 3627
Zero-point energy: 4.396 eV
Entropy at 298.15 K (vibrations below 60 cm^-1 counted as 60): 503.7 J/(mol K)
Rotational constants (GHz): 0.987, 0.400, 0.322

## COOc1ncccc1C=O, C7H7NO3

Harmonic vibrations (cm^-1): 47, 98, 113, 137, 180, 210, 262, 292, 368, 442, 449, 506, 547, 615, 687, 771, 812, 823, 860, 908, 984, 1000, 1029, 1040, 1084, 1111, 1178, 1199, 1220, 1264, 1289, 1327, 1417, 1450, 1458, 1477, 1495, 1515, 1624, 1639, 1744, 3009, 3043, 3133, 3149, 3182, 3203, 3221
Zero-point energy: 3.634 eV
Entropy at 298.15 K (vibrations below 60 cm^-1 counted as 60): 414.7 J/(mol K)
Rotational constants (GHz): 1.655, 0.912, 0.606

## C#CC/C=C/N(C)CC(F)(F)F, C8H10F3N

Harmonic vibrations (cm^-1): 30, 44, 56, 105, 137, 188, 206, 214, 266, 308, 311, 327, 349, 398, 459, 520, 538, 564, 639, 644, 654, 696, 774, 839, 880, 916, 953, 966, 977, 1063, 1114, 1152, 1161, 1192, 1239, 1254, 1303, 1305, 1339, 1352, 1394, 1421, 1427, 1463, 1476, 1484, 1493, 1530, 1725, 2176, 3007, 3027, 3055, 3065, 3082, 3123, 3134, 3177, 3188, 3464
Zero-point energy: 4.609 eV
Entropy at 298.15 K (vibrations below 60 cm^-1 counted as 60): 468.2 J/(mol K)
Rotational constants (GHz): 1.511, 0.499, 0.423